Dissociation curves, computed (gas phase, molecules kept rigid in the shapes that they have in contact, zero with the same shapes far apart, machine-learned potential, ±0.1 kcal/mol)

C[S@@](=O)[C@@H]1CS1 and benzene (c1ccccc1), S···C:

distance (Å),interaction energy (kcal/mol)
3.60,-2.9
3.80,-5.0
4.00,-5.5
4.20,-5.2
4.40,-4.7
4.70,-3.7
5.00,-2.8
5.50,-1.8
6.00,-1.1
7.00,-0.5
8.00,-0.3
10.00,-0.1

O[C@@H](Cl)CCCl and hydrogen bromide (Br), Cl···Br:

distance (Å),interaction energy (kcal/mol)
3.31,-2.4
3.51,-4.6
3.71,-5.1
3.91,-4.8
4.11,-4.2
4.41,-3.1
4.71,-2.1
5.21,-1.1
5.71,-0.5
6.71,0.0
7.71,0.1
9.71,0.1